Reaction enthalpies from bond strengths, calculated (isolated molecules, 298.15 K, bond dissociation enthalpies in kJ/mol, ±2 kJ/mol)

C=CCC(=O)c1cccc(C(C)=O)c1 + bromine (BrBr) -> CC(=O)c1cccc(Br)c1 + C=CCC(=O)Br; broken C-C in C=CCC(=O)c1cccc(C(C)=O)c1 408.9, Br-Br in bromine (BrBr) 192.5; formed C-Br in CC(=O)c1cccc(Br)c1 342.0, C-Br in C=CCC(=O)Br 290.2; ΔH 601.4 - 632.2 = -30.8 kJ/mol

N#CCC(=S)CN + hydrogen fluoride (F) -> N#CCC(=S)CF + ammonia (N); broken C-N in N#CCC(=S)CN 279.7, F-H in hydrogen fluoride (F) 570.3; formed C-F in N#CCC(=S)CF 378.2, N-H in ammonia (N) 448.6; ΔH 850.0 - 826.8 = 23.2 kJ/mol